Enthalpies of homolysis, calculated (gas phase, 298.15 K, ±2 kJ/mol):

CC(=O)C(=O)Cc1ccc(C)cc1:

bond: radicals formed, enthalpy of homolysis (kJ/mol)
- C-C: CC(=O)[C]=O + [CH2]c1ccc(C)cc1, 301
- C-C: C[C]=O + Cc1ccc(C[C]=O)cc1, 311
- C-H: CC(=O)C(=O)[CH]c1ccc(C)cc1 + [H], 341
- C-C: [CH3] + Cc1ccc(CC(=O)[C]=O)cc1, 353
- C-H: [CH2]c1ccc(CC(=O)C(C)=O)cc1 + [H], 374
- C-H: [CH2]C(=O)C(=O)Cc1ccc(C)cc1 + [H], 398
- C-C: [CH2]C(=O)C(C)=O + Cc1cc[c]cc1, 402
- C-C: CC(=O)C(=O)Cc1cc[c]cc1 + [CH3], 433
- C-H: CC(=O)C(=O)Cc1c[c]c(C)cc1 + [H], 471
- C-H: CC(=O)C(=O)Cc1[c]cc(C)cc1 + [H], 473

[N-]=[N+]=NC(=O)C=CCO:

- C-H: [N-]=[N+]=NC(=O)C=C[CH]O + [H], 288
- C-O: [CH2]C=CC(=O)N=[N+]=[N-] + [OH], 321
- C-N: [N]=[N+]=[N-] + O=[C]C=CCO, 328
- C-C: [CH]=CC(=O)N=[N+]=[N-] + [CH2]O, 416
- C-C: [N-]=[N+]=N[C]=O + [CH]=CCO, 431
- O-H: [N-]=[N+]=NC(=O)C=CC[O] + [H], 442
- C-H: [N-]=[N+]=NC(=O)C=[C]CO + [H], 450
- C-H: [N-]=[N+]=NC(=O)[C]=CCO + [H], 470

O=C1CC(Cl)CN1CO:

- C-Cl: O=C1C[CH]CN1CO + [Cl], 344
- C-O: [CH2]N1CC(Cl)CC1=O + [OH], 382
- C-H: O=C1CC(Cl)[CH]N1CO + [H], 383
- C-H: O=C1CC(Cl)CN1[CH]O + [H], 385
- C-H: O=C1[CH]C(Cl)CN1CO + [H], 400
- C-H: O=C1C[C](Cl)CN1CO + [H], 403
- C-N: O=C1CC(Cl)C[N]1 + [CH2]O, 404
- O-H: [O]CN1CC(Cl)CC1=O + [H], 447

COc1cccc(CCS(C)(=O)=O)c1:

- C-O: [CH3] + CS(=O)(=O)CCc1cccc([O])c1, 279
- C-S: COc1cccc(CC[S](=O)=O)c1 + [CH3], 302
- C-S: [CH2]Cc1cccc(OC)c1 + C[S](=O)=O, 311
- C-C: [CH2]c1cccc(OC)c1 + [CH2]S(C)(=O)=O, 345
- C-H: COc1cccc([CH]CS(C)(=O)=O)c1 + [H], 370
- C-H: [CH2]Oc1cccc(CCS(C)(=O)=O)c1 + [H], 411
- C-H: COc1cccc(C[CH]S(C)(=O)=O)c1 + [H], 420
- C-O: C[O] + CS(=O)(=O)CCc1c[c]ccc1, 429
- C-C: COc1c[c]ccc1 + [CH2]CS(C)(=O)=O, 433
- C-H: [CH2]S(=O)(=O)CCc1cccc(OC)c1 + [H], 437
- C-H: COc1c[c]cc(CCS(C)(=O)=O)c1 + [H], 471
- C-H: COc1[c]c(CCS(C)(=O)=O)ccc1 + [H], 473
- C-H: COc1[c]ccc(CCS(C)(=O)=O)c1 + [H], 475
- C-H: COc1cc[c]c(CCS(C)(=O)=O)c1 + [H], 475

CCN=CCC(C)=O:

- C-C: [CH2]C=NCC + C[C]=O, 301
- C-N: [CH2]C + CC(=O)CC=[N], 315
- C-C: [CH3] + [CH2]N=CCC(C)=O, 328
- C-C: [CH]=NCC + [CH2]C(C)=O, 350
- C-H: CCN=C[CH]C(C)=O + [H], 354
- C-C: CCN=CC[C]=O + [CH3], 354
- C-H: C[CH]N=CCC(C)=O + [H], 357
- C-H: [CH2]C(=O)CC=NCC + [H], 402
- C-H: CCN=[C]CC(C)=O + [H], 408
- C-H: [CH2]CN=CCC(C)=O + [H], 428

C#Cc1c[nH]c(Cc2ccccc2)n1:

- C-H: C#Cc1c[nH]c([CH]c2ccccc2)n1 + [H], 347
- C-C: C#Cc1c[nH]c([CH2])n1 + [c]1ccccc1, 385
- N-H: C#CC1=C[N]C(Cc2ccccc2)=N1 + [H], 386
- C-C: C#Cc1c[nH][c]n1 + [CH2]c1ccccc1, 412
- C-H: C#Cc1c[nH]c(Cc2[c]cccc2)n1 + [H], 471
- C-H: C#Cc1c[nH]c(Cc2c[c]ccc2)n1 + [H], 472
- C-H: C#Cc1c[nH]c(Cc2cc[c]cc2)n1 + [H], 473
- C-H: C#Cc1[c][nH]c(Cc2ccccc2)n1 + [H], 506
- C-H: [C]#Cc1c[nH]c(Cc2ccccc2)n1 + [H], 533
- C-C: [C]#C + [c]1c[nH]c(Cc2ccccc2)n1, 604

NC(CCO)CCO:

- C-C: N[CH]CCO + [CH2]CO, 354
- C-N: [NH2] + OCC[CH]CCO, 359
- C-C: [CH2]C(N)CCO + [CH2]O, 363
- C-H: NC(C[CH]O)CCO + [H], 389
- C-O: [CH2]CC(N)CCO + [OH], 393
- C-H: N[C](CCO)CCO + [H], 395
- C-H: NC([CH]CO)CCO + [H], 418
- N-H: [NH]C(CCO)CCO + [H], 424
- O-H: NC(CC[O])CCO + [H], 440

c1occ2c1CC2:

- C-H: [CH]1Cc2cocc21 + [H], 392
- C-H: [c]1occ2c1CC2 + [H], 496